Acidities (computed, gas phase, 298.15 K, ±2 kJ/mol):

CNS(=O)(=O)c1cccc(OC(C)=O)c1:

| ion formed | atom | deprotonation enthalpy (kJ/mol) |
| --- | --- | --- |
| C[N-]S(=O)(=O)c1cccc(OC(C)=O)c1 | N | 1432 |
| [CH2-]C(=O)Oc1cccc(S(=O)(=O)NC)c1 | C | 1474 |

COOC(=O)Cc1ccc(C)cc1:

| ion formed | atom | deprotonation enthalpy (kJ/mol) |
| --- | --- | --- |
| COOC(=O)[CH-]c1ccc(C)cc1 | C | 1462 |

NCC=Cc1cccc(N)c1:

| ion formed | atom | deprotonation enthalpy (kJ/mol) |
| --- | --- | --- |
| [NH-]c1cccc(C=CCN)c1 | N | 1520 |
| [NH-]CC=Cc1cccc(N)c1 | N | 1623 |

C#Cc1cc(C(C)C)nc(Cc2ccccc2)n1:

| ion formed | atom | deprotonation enthalpy (kJ/mol) |
| --- | --- | --- |
| [C-]#Cc1cc(C(C)C)nc(Cc2ccccc2)n1 | C | 1511 |

C=NC(=O)CCF:

| ion formed | atom | deprotonation enthalpy (kJ/mol) |
| --- | --- | --- |
| C=NC(=O)[CH-]CF | C | 1470 |

CC(=O)NC1CCC(S(C)(=O)=O)C(C(C)=O)C1:

| ion formed | atom | deprotonation enthalpy (kJ/mol) |
| --- | --- | --- |
| CC(=O)NC1CCC(S(C)(=O)=O)[C-](C(C)=O)C1 | C | 1435 |
| CC(=O)[N-]C1CCC(S(C)(=O)=O)C(C(C)=O)C1 | N | 1456 |
| CC(=O)NC1CC[C-](S(C)(=O)=O)C(C(C)=O)C1 | C | 1474 |
| [CH2-]S(=O)(=O)C1CCC(NC(C)=O)CC1C(C)=O | C | 1504 |
| [CH2-]C(=O)NC1CCC(S(C)(=O)=O)C(C(C)=O)C1 | C | 1527 |

CS(=O)(=O)CC(=O)C(=O)COC(F)(F)F:

| ion formed | atom | deprotonation enthalpy (kJ/mol) |
| --- | --- | --- |
| CS(=O)(=O)[CH-]C(=O)C(=O)COC(F)(F)F | C | 1346 |
| CS(=O)(=O)CC(=O)C(=O)[CH-]OC(F)(F)F | C | 1371 |
| [CH2-]S(=O)(=O)CC(=O)C(=O)COC(F)(F)F | C | 1454 |

CCC1CC(C)CCC1=O:

| ion formed | atom | deprotonation enthalpy (kJ/mol) |
| --- | --- | --- |
| CC[C-]1CC(C)CCC1=O | C | 1532 |
| CCC1CC(C)C[CH-]C1=O | C | 1539 |

CC(=O)NCc1ccncc1:

| ion formed | atom | deprotonation enthalpy (kJ/mol) |
| --- | --- | --- |
| CC(=O)[N-]Cc1ccncc1 | N | 1466 |
| [CH2-]C(=O)NCc1ccncc1 | C | 1542 |

CCC(O)C(=O)OCC(=O)O:

| ion formed | atom | deprotonation enthalpy (kJ/mol) |
| --- | --- | --- |
| CCC(O)C(=O)OCC(=O)[O-] | O | 1384 |
| CC[C-](O)C(=O)OCC(=O)O | C | 1447 |
| CCC(O)C(=O)O[CH-]C(=O)O | C | 1495 |
| CCC([O-])C(=O)OCC(=O)O | O | 1510 |